Reaction enthalpies from bond strengths, computed (gas phase, 298.15 K, bond dissociation enthalpies in kcal/mol, from a machine-learned potential, ±0.5 kcal/mol)

O=C(O)C1CCCC(O)O1 + methane, C -> methanol, CO + O=C(O)C1CCCCO1; broken O-C in O=C(O)C1CCCC(O)O1 100.3, C-H in methane, C 104.7; formed O-C in methanol, CO 91.8, C-H in O=C(O)C1CCCCO1 97.2; ΔH 205.0 - 189.0 = 16.0 kcal/mol

O=CC1CCCC(C(F)(F)F)O1 + water, O -> OC(F)(F)F + O=CC1CCCCO1; broken C-C in O=CC1CCCC(C(F)(F)F)O1 95.7, O-H in water, O 118.6; formed C-O in OC(F)(F)F 114.6, C-H in O=CC1CCCCO1 96.5; ΔH 214.3 - 211.1 = 3.2 kcal/mol